Geometry and vibrations, calculated (gas phase, Å, at the energy minimum):

C#C/C=C\C=C\CF, C7H7F

Harmonic vibrations (cm^-1): 52, 92, 126, 168, 212, 289, 352, 434, 467, 553, 624, 656, 700, 765, 853, 930, 971, 994, 1013, 1038, 1118, 1164, 1234, 1262, 1308, 1327, 1405, 1438, 1514, 1627, 1703, 2152, 3054, 3110, 3159, 3164, 3174, 3192, 3460
Zero-point energy: 3.153 eV
Entropy at 298.15 K (vibrations below 60 cm^-1 counted as 60): 383.9 J/(mol K)
Rotational constants (GHz): 5.189, 0.762, 0.685

15
C7H7F
C -0.892 1.332 -3.059
C -1.346 0.605 -2.207
C -1.906 -0.255 -1.222
C -1.276 -0.599 -0.080
C 0.043 -0.138 0.296
C 0.658 -0.521 1.423
C 2.030 -0.079 1.786
F 2.018 0.523 3.042
H -0.491 1.969 -3.809
H -2.893 -0.646 -1.424
H -1.784 -1.264 0.606
H 0.543 0.544 -0.384
H 0.165 -1.197 2.113
H 2.412 0.647 1.070
H 2.718 -0.922 1.849

CS(=O)(=O)CNC(=O)CC=[N+]=[N-], C5H9N3O3S

Harmonic vibrations (cm^-1): 16, 23, 52, 58, 77, 186, 195, 216, 226, 264, 305, 322, 352, 419, 458, 462, 501, 527, 532, 565, 649, 700, 748, 797, 872, 911, 971, 973, 1022, 1028, 1134, 1173, 1186, 1206, 1248, 1296, 1321, 1337, 1358, 1381, 1431, 1442, 1453, 1461, 1472, 1550, 1756, 2126, 3062, 3064, 3084, 3126, 3162, 3168, 3181, 3251, 3630
Zero-point energy: 4.246 eV
Entropy at 298.15 K (vibrations below 60 cm^-1 counted as 60): 484.0 J/(mol K)
Rotational constants (GHz): 1.273, 0.531, 0.440

21
C5H9N3O3S
C -1.252 -1.175 1.440
S -0.980 -2.141 -0.010
O -1.055 -3.529 0.333
O -1.793 -1.607 -1.066
C 0.725 -1.796 -0.452
N 0.902 -0.438 -0.864
C 1.341 0.510 0.018
O 1.738 0.231 1.133
C 1.250 1.942 -0.475
C 0.008 2.590 0.065
N -1.012 2.777 -0.716
N -1.891 2.952 -1.419
H -0.560 -1.491 2.214
H -2.281 -1.375 1.731
H -1.121 -0.123 1.202
H 0.935 -2.496 -1.259
H 1.359 -2.005 0.405
H 0.432 -0.143 -1.703
H 2.130 2.466 -0.110
H 1.249 1.986 -1.564
H -0.125 2.865 1.097

CC(=O)N[C@@H]1C[C@@H](NO)[C@@H](O)[C@@](Cc2nnn(C)n2)(N(C)C)C1, C13H25N7O3

Harmonic vibrations (cm^-1): 31, 41, 47, 51, 58, 67, 90, 99, 102, 160, 167, 169, 182, 190, 194, 204, 219, 222, 238, 263, 292, 296, 305, 324, 334, 342, 372, 389, 412, 435, 447, 454, 477, 516, 537, 555, 560, 578, 606, 630, 678, 693, 696, 704, 729, 779, 799, 834, 862, 877, 897, 924, 947, 986, 990, 1030, 1045, 1056, 1059, 1062, 1068, 1075, 1092, 1100, 1106, 1107, 1122, 1128, 1147, 1158, 1170, 1185, 1197, 1220, 1236, 1253, 1273, 1286, 1295, 1304, 1312, 1324, 1334, 1341, 1350, 1355, 1366, 1386, 1396, 1404, 1411, 1418, 1430, 1433, 1446, 1449, 1455, 1473, 1480, 1483, 1486, 1487, 1493, 1495, 1497, 1501, 1512, 1518, 1519, 1524, 1538, 1541, 1751, 3000, 3003, 3023, 3028, 3032, 3047, 3056, 3059, 3078, 3079, 3080, 3094, 3105, 3117, 3125, 3128, 3146, 3163, 3173, 3190, 3192, 3461, 3589, 3735, 3836
Zero-point energy: 11.175 eV
Entropy at 298.15 K (vibrations below 60 cm^-1 counted as 60): 675.7 J/(mol K)
Rotational constants (GHz): 0.361, 0.177, 0.139

48
C13H25N7O3
C -1.651 -2.688 -3.089
C -2.605 -1.520 -3.009
O -3.481 -1.343 -3.837
N -2.417 -0.641 -1.982
C -1.585 -0.851 -0.812
C -2.306 -1.640 0.274
C -1.463 -1.784 1.534
N -0.341 -2.720 1.440
O -0.861 -3.996 1.037
C -0.899 -0.441 2.001
O -0.174 -0.623 3.203
C -0.134 0.349 0.897
C 0.178 1.736 1.513
C 0.878 2.699 0.623
N 0.317 3.294 -0.454
N 1.246 4.057 -0.981
N 2.314 3.906 -0.224
C 3.546 4.623 -0.466
N 2.143 3.078 0.794
N 1.062 -0.391 0.428
C 1.572 -0.034 -0.896
C 2.202 -0.376 1.351
C -1.133 0.497 -0.259
H -1.666 -3.285 -2.177
H -0.630 -2.337 -3.241
H -1.948 -3.302 -3.931
H -3.121 0.080 -1.935
H -0.709 -1.411 -1.133
H -3.228 -1.109 0.529
H -2.593 -2.628 -0.086
H -2.096 -2.160 2.341
H 0.261 -2.416 0.678
H -0.564 -4.580 1.737
H -1.756 0.190 2.255
H 0.168 -1.524 3.160
H 0.773 1.599 2.413
H -0.770 2.183 1.817
H 4.369 3.917 -0.487
H 3.705 5.351 0.325
H 3.444 5.122 -1.423
H 0.814 -0.132 -1.667
H 2.376 -0.730 -1.133
H 1.987 0.979 -0.948
H 2.745 0.575 1.324
H 1.880 -0.555 2.368
H 2.891 -1.168 1.055
H -0.729 1.123 -1.050
H -2.010 1.028 0.125

CC(=O)N[C@@H]1C[C@@H](NO)[C@@H](O)[C@](Cc2nnn(C)n2)(N(C)C)C1, C13H25N7O3

Harmonic vibrations (cm^-1): 33, 36, 52, 58, 62, 79, 85, 92, 103, 114, 121, 156, 165, 184, 199, 208, 215, 238, 245, 263, 280, 310, 320, 329, 353, 356, 378, 386, 412, 432, 440, 462, 470, 486, 512, 550, 589, 613, 616, 656, 677, 696, 704, 727, 763, 771, 821, 853, 875, 897, 919, 948, 963, 971, 989, 1020, 1027, 1045, 1050, 1057, 1060, 1061, 1071, 1086, 1099, 1110, 1119, 1125, 1142, 1158, 1168, 1183, 1194, 1197, 1226, 1244, 1258, 1278, 1284, 1300, 1302, 1318, 1334, 1347, 1353, 1358, 1372, 1379, 1387, 1397, 1409, 1419, 1432, 1435, 1448, 1454, 1456, 1470, 1478, 1480, 1488, 1492, 1492, 1493, 1500, 1501, 1516, 1519, 1519, 1535, 1536, 1544, 1730, 3005, 3010, 3042, 3048, 3053, 3063, 3072, 3076, 3077, 3079, 3082, 3089, 3099, 3109, 3131, 3137, 3139, 3141, 3143, 3162, 3189, 3483, 3536, 3761, 3836
Zero-point energy: 11.174 eV
Entropy at 298.15 K (vibrations below 60 cm^-1 counted as 60): 678.7 J/(mol K)
Rotational constants (GHz): 0.448, 0.168, 0.146

48
C13H25N7O3
C -1.125 -4.696 -1.039
C -2.050 -3.503 -1.018
O -3.171 -3.550 -1.504
N -1.562 -2.397 -0.408
C -2.317 -1.157 -0.378
C -2.181 -0.387 -1.691
C -0.781 0.187 -1.839
N -0.749 1.027 -3.037
O 0.631 1.183 -3.418
C -0.419 1.075 -0.650
O -1.347 2.148 -0.566
C -0.475 0.310 0.683
C -0.314 1.309 1.857
C 1.023 1.946 1.984
N 1.891 1.651 2.979
N 2.961 2.379 2.767
N 2.715 3.077 1.677
C 3.660 4.022 1.127
N 1.522 2.854 1.147
N 0.525 -0.788 0.676
C 0.674 -1.451 1.971
C 1.856 -0.494 0.145
C -1.889 -0.292 0.805
H -0.149 -4.484 -0.607
H -1.005 -5.026 -2.068
H -1.594 -5.506 -0.484
H -0.588 -2.321 -0.152
H -3.362 -1.437 -0.256
H -2.909 0.427 -1.702
H -2.414 -1.059 -2.519
H -0.052 -0.624 -1.931
H -1.150 0.495 -3.803
H 0.726 2.133 -3.506
H 0.579 1.489 -0.798
H -1.480 2.437 -1.477
H -0.517 0.794 2.795
H -1.066 2.084 1.729
H 3.213 5.011 1.115
H 4.535 4.007 1.767
H 3.924 3.724 0.117
H 1.259 -2.359 1.824
H 1.190 -0.833 2.713
H -0.295 -1.743 2.368
H 2.437 0.200 0.762
H 2.406 -1.434 0.108
H 1.805 -0.106 -0.868
H -1.983 -0.863 1.728
H -2.586 0.543 0.875

C#Cc1ocnc1S[C@@]1(F)CCS[C@H]1O, C9H8FNO2S2

Harmonic vibrations (cm^-1): 26, 51, 77, 108, 122, 163, 176, 184, 252, 257, 284, 312, 356, 416, 422, 439, 497, 508, 556, 568, 595, 623, 627, 657, 695, 707, 719, 735, 767, 866, 884, 944, 957, 987, 1008, 1042, 1056, 1107, 1159, 1162, 1178, 1186, 1230, 1241, 1256, 1298, 1332, 1335, 1360, 1424, 1474, 1499, 1548, 1594, 2183, 3070, 3072, 3085, 3126, 3145, 3285, 3461, 3681
Zero-point energy: 4.348 eV
Entropy at 298.15 K (vibrations below 60 cm^-1 counted as 60): 494.4 J/(mol K)
Rotational constants (GHz): 0.964, 0.332, 0.286

23
C9H8FNO2S2
C -2.840 1.767 -3.061
C -2.108 1.983 -2.128
C -1.246 2.221 -1.041
O -1.475 3.313 -0.242
C -0.504 3.259 0.687
N 0.318 2.273 0.559
C -0.145 1.580 -0.559
S 0.668 0.202 -1.247
C 0.361 -1.050 0.022
F -0.982 -1.399 0.002
C 1.194 -2.280 -0.276
C 0.922 -3.235 0.877
S 0.802 -2.199 2.373
C 0.688 -0.630 1.467
O 1.898 0.064 1.570
H -3.485 1.573 -3.882
H -0.501 4.030 1.436
H 0.930 -2.710 -1.242
H 2.241 -1.979 -0.284
H 1.726 -3.954 1.007
H -0.018 -3.763 0.734
H -0.146 -0.054 1.870
H 1.700 0.988 1.359

Nc1ccc(Cl)cc1OC(F)(F)F, C7H5ClF3NO

Harmonic vibrations (cm^-1): 30, 67, 89, 126, 214, 245, 263, 324, 350, 356, 384, 433, 460, 506, 530, 571, 594, 634, 649, 686, 688, 750, 816, 828, 878, 900, 958, 963, 1082, 1110, 1168, 1222, 1232, 1261, 1272, 1300, 1329, 1345, 1453, 1541, 1636, 1643, 1675, 3186, 3216, 3229, 3575, 3683
Zero-point energy: 3.190 eV
Entropy at 298.15 K (vibrations below 60 cm^-1 counted as 60): 443.6 J/(mol K)
Rotational constants (GHz): 1.155, 0.453, 0.349

18
C7H5ClF3NO
N -2.138 -0.389 0.565
C -1.027 0.315 0.131
C -0.962 1.709 0.197
C 0.178 2.395 -0.193
C 1.279 1.691 -0.665
Cl 2.701 2.544 -1.158
C 1.246 0.308 -0.753
C 0.102 -0.354 -0.341
O 0.005 -1.745 -0.479
C 0.668 -2.484 0.438
F 0.351 -3.750 0.230
F 1.990 -2.359 0.332
F 0.339 -2.160 1.684
H -3.004 0.119 0.519
H -2.214 -1.323 0.196
H -1.817 2.258 0.568
H 0.215 3.472 -0.135
H 2.088 -0.248 -1.135